Reaction energies (computed, isolated molecules, 298.15 K, ±0.02 to 0.06 eV)

{"reaction": "CNc1ncn[nH]1 + ClCl (chlorine) → ClCNc1ncn[nH]1 + Cl (hydrogen chloride)", "delta_h_ev": -1.349}
{"reaction": "CNc1ncn[nH]1 + ClCl (chlorine) → CNc1nc(Cl)n[nH]1 + Cl (hydrogen chloride)", "delta_h_ev": -1.187}
{"reaction": "CNc1ncn[nH]1 + O[N+](=O)[O-] (nitric acid) → CNc1nc([N+](=O)[O-])n[nH]1 + O (water)", "delta_h_ev": -1.011}
{"reaction": "CNc1ncnc(CC2SCCC2C(=O)C2CCCCCCC2)n1 + CN (methylamine) → CN=C(C1CCCCCCC1)C1CCSC1Cc1ncnc(NC)n1 + O (water)", "delta_h_ev": 0.085}
{"reaction": "CNc1ncnc(CC2SCCC2C(=O)C2CCCCCCC2)n1 + ClCl (chlorine) → CNc1ncnc(CC2SC(Cl)CC2C(=O)C2CCCCCCC2)n1 + Cl (hydrogen chloride)", "delta_h_ev": -1.206}
{"reaction": "CNc1ncnc(CC2SCCC2C(=O)C2CCCCCCC2)n1 + ClCl (chlorine) → CNc1nc(Cl)nc(CC2SCCC2C(=O)C2CCCCCCC2)n1 + Cl (hydrogen chloride)", "delta_h_ev": -1.338}
{"reaction": "CNc1ncnc(CC2SCCC2C(=O)C2CCCCCCC2)n1 + CO (methanol) → CNc1ncnc(CC2SCCC2C(O)(OC)C2CCCCCCC2)n1", "delta_h_ev": -0.053}
{"reaction": "CNc1ncnc(CC2SCCC2C(=O)C2CCCCCCC2)n1 + OO (hydrogen peroxide) → CNc1ncnc(CC2C(C(=O)C3CCCCCCC3)CCS2=O)n1 + O (water)", "delta_h_ev": -2.301}
{"reaction": "CNc1ncnc(CC2SCCC2C(=O)C2CCCCCCC2)n1 + O[N+](=O)[O-] (nitric acid) → CNc1nc(CC2SCCC2C(=O)C2CCCCCCC2)nc([N+](=O)[O-])n1 + O (water)", "delta_h_ev": -1.168}
{"reaction": "CNc1ncnc(CC2SCCC2C(=O)C2CCCCCCC2)n1 + O (water) → CNc1ncnc(CC2SCCC2C(O)(O)C2CCCCCCC2)n1", "delta_h_ev": -0.154}
{"reaction": "CNc1ncnc(CC2SCCC2C(=O)C2CCCCCCC2)n1 + [H][H] (hydrogen) → CNc1ncnc(CC2SCCC2C(O)C2CCCCCCC2)n1", "delta_h_ev": -0.455}
{"reaction": "CNc1ncnc(P(C)C[Si](C)(C)C)c1C=O + CO (methanol) → CNc1ncnc(P(C)C[Si](C)(C)C)c1C(O)OC", "delta_h_ev": -0.123}
{"reaction": "CNc1ncnc(P(C)C[Si](C)(C)C)c1C=O + C (methane) → C=O (formaldehyde) + CNc1ncnc(P(C)C[Si](C)(C)C)c1C", "delta_h_ev": 0.685}
{"reaction": "CNc1ncnc(P(C)C[Si](C)(C)C)c1C=O + [H][H] (hydrogen) → CNc1ncnc(P(C)C[Si](C)(C)C)c1CO", "delta_h_ev": -0.542}
{"reaction": "CNc1ncnc(P(C)C[Si](C)(C)C)c1C=O + ClCl (chlorine) → CNc1ncnc(P(C)C(Cl)[Si](C)(C)C)c1C=O + Cl (hydrogen chloride)", "delta_h_ev": -1.109}
{"reaction": "CNc1ncnc(P(C)C[Si](C)(C)C)c1C=O + CN (methylamine) → CN=Cc1c(NC)ncnc1P(C)C[Si](C)(C)C + O (water)", "delta_h_ev": -0.280}
{"reaction": "CNc1ncnc(P(C)C[Si](C)(C)C)c1C=O + OO (hydrogen peroxide) → CNc1ncnc(P(C)C[Si](C)(C)C)c1C(=O)O + O (water)", "delta_h_ev": -3.563}
{"reaction": "CNc1ncnc(P(C)C[Si](C)(C)C)c1C=O + O[N+](=O)[O-] (nitric acid) → CNc1nc([N+](=O)[O-])nc(P(C)C[Si](C)(C)C)c1C=O + O (water)", "delta_h_ev": -1.186}
{"reaction": "CNc1ncnc(P(C)C[Si](C)(C)C)c1C=O + ClCl (chlorine) → CP(C[Si](C)(C)C)c1ncnc(NCCl)c1C=O + Cl (hydrogen chloride)", "delta_h_ev": -1.262}
{"reaction": "CNc1ncns1 + ClCl (chlorine) → CNc1nc(Cl)ns1 + Cl (hydrogen chloride)", "delta_h_ev": -1.221}
{"reaction": "CNc1ncns1 + ClCl (chlorine) → ClCNc1ncns1 + Cl (hydrogen chloride)", "delta_h_ev": -1.280}
{"reaction": "CNc1ncns1 + O[N+](=O)[O-] (nitric acid) → CNc1nc([N+](=O)[O-])ns1 + O (water)", "delta_h_ev": -0.989}
{"reaction": "CNc1ncoc1SC + ClCl (chlorine) → CNc1ncoc1SCCl + Cl (hydrogen chloride)", "delta_h_ev": -1.190}
{"reaction": "CNc1ncoc1SC + OO (hydrogen peroxide) → CNc1ncoc1S(C)=O + O (water)", "delta_h_ev": -2.084}
{"reaction": "CNc1ncoc1SC + ClCl (chlorine) → CSc1ocnc1NCCl + Cl (hydrogen chloride)", "delta_h_ev": -1.426}
{"reaction": "CNc1ncoc1SC + O[N+](=O)[O-] (nitric acid) → CNc1nc([N+](=O)[O-])oc1SC + O (water)", "delta_h_ev": -0.887}
{"reaction": "CNc1ncoc1SC + ClCl (chlorine) → CNc1nc(Cl)oc1SC + Cl (hydrogen chloride)", "delta_h_ev": -1.150}
{"reaction": "CNc1ncon1 + O[N+](=O)[O-] (nitric acid) → CNc1noc([N+](=O)[O-])n1 + O (water)", "delta_h_ev": -0.715}
{"reaction": "CNc1ncon1 + ClCl (chlorine) → CNc1noc(Cl)n1 + Cl (hydrogen chloride)", "delta_h_ev": -1.117}
{"reaction": "CNc1ncon1 + ClCl (chlorine) → ClCNc1ncon1 + Cl (hydrogen chloride)", "delta_h_ev": -1.303}
{"reaction": "CNc1ncsc1S(=O)(=O)C(OC(F)(F)F)SC + ClCl (chlorine) → CSC(OC(F)(F)F)S(=O)(=O)c1scnc1NCCl + Cl (hydrogen chloride)", "delta_h_ev": -1.338}
{"reaction": "CNc1ncsc1S(=O)(=O)C(OC(F)(F)F)SC + ClCl (chlorine) → CNc1nc(Cl)sc1S(=O)(=O)C(OC(F)(F)F)SC + Cl (hydrogen chloride)", "delta_h_ev": -1.161}
{"reaction": "CNc1ncsc1S(=O)(=O)C(OC(F)(F)F)SC + ClCl (chlorine) → CNc1ncsc1S(=O)(=O)C(Cl)(OC(F)(F)F)SC + Cl (hydrogen chloride)", "delta_h_ev": -0.853}
{"reaction": "CNc1ncsc1S(=O)(=O)C(OC(F)(F)F)SC + O[N+](=O)[O-] (nitric acid) → CNc1nc([N+](=O)[O-])sc1S(=O)(=O)C(OC(F)(F)F)SC + O (water)", "delta_h_ev": -0.904}
{"reaction": "CNc1ncsc1S(=O)(=O)C(OC(F)(F)F)SC + OO (hydrogen peroxide) → CNc1ncsc1S(=O)(=O)C(OC(F)(F)F)S(C)=O + O (water)", "delta_h_ev": -2.004}
{"reaction": "CNc1nn(C#N)cc1CN + O[N+](=O)[O-] (nitric acid) → CNc1nn(C#N)c([N+](=O)[O-])c1CN + O (water)", "delta_h_ev": -0.883}
{"reaction": "CNc1nn(C#N)cc1CN + ClCl (chlorine) → CNc1nn(C#N)cc1C(N)Cl + Cl (hydrogen chloride)", "delta_h_ev": -1.426}
{"reaction": "CNc1nn(C#N)cc1CN + C (methane) → CN (methylamine) + CNc1nn(C#N)cc1C", "delta_h_ev": 0.286}
{"reaction": "CNc1nn(C#N)cc1CN + ClCl (chlorine) → CNc1nn(C#N)c(Cl)c1CN + Cl (hydrogen chloride)", "delta_h_ev": -1.124}
{"reaction": "CNc1nn(C#N)cc1CN + ClCl (chlorine) → N#Cn1cc(CN)c(NCCl)n1 + Cl (hydrogen chloride)", "delta_h_ev": -1.349}
{"reaction": "CNc1nn(C#N)cc1CN + O (water) → CNc1nn(C(N)=O)cc1CN", "delta_h_ev": -1.701}